# Calculated conformers (gas phase, atoms numbered as in the SMILES, hydrogens last, ±0.1 kcal/mol)

## NC(=O)[C@@H]1CCCCN[C@@H]1Oc1ccccc1[C@H](O)n1ncnn1

conformer: shape, relative energy (kcal/mol)
1: H25-N1-C2-O3 12°; N1-C2-C4-C5 110°; N9-C10-O11-C12 74°; C10-O11-C12-C13 6°; C16-C17-C18-O19 -128°; hydrogen bond N1-H···N9 2.15 Å, 0.00
2: H25-N1-C2-O3 -177°; N1-C2-C4-C5 98°; N9-C10-O11-C12 73°; C10-O11-C12-C13 55°; C16-C17-C18-O19 21°; hydrogen bond N1-H···N9 2.09 Å, 0.01
3: H25-N1-C2-O3 -171°; N1-C2-C4-C5 -149°; N9-C10-O11-C12 97°; C10-O11-C12-C13 -23°; C16-C17-C18-O19 8°, 0.05
4: H25-N1-C2-O3 -161°; N1-C2-C4-C5 21°; N9-C10-O11-C12 75°; C10-O11-C12-C13 -10°; C16-C17-C18-O19 6°, 0.46
5: H25-N1-C2-O3 -9°; N1-C2-C4-C5 71°; N9-C10-O11-C12 137°; C10-O11-C12-C13 23°; C16-C17-C18-O19 5°; hydrogen bond N1-H···N9 2.17 Å, 0.58

## NC(=O)[C@@H]1CCCCN[C@H]1Oc1ccccc1[C@@H](O)n1ncnn1

1: H25-N1-C2-O3 12°; N1-C2-C4-C5 -111°; N9-C10-O11-C12 -70°; C10-O11-C12-C13 -7°; C16-C17-C18-O19 133°, 0.00
2: H25-N1-C2-O3 159°; N1-C2-C4-C5 -77°; N9-C10-O11-C12 -74°; C10-O11-C12-C13 79°; C16-C17-C18-O19 -3°, 3.67
3: H25-N1-C2-O3 8°; N1-C2-C4-C5 107°; N9-C10-O11-C12 -63°; C10-O11-C12-C13 -17°; C16-C17-C18-O19 146°; hydrogen bond N1-H···N9 2.17 Å, 3.79
4: H25-N1-C2-O3 163°; N1-C2-C4-C5 108°; N9-C10-O11-C12 -76°; C10-O11-C12-C13 -2°; C16-C17-C18-O19 136°; hydrogen bond N1-H···N9 2.15 Å, 3.84
5: H25-N1-C2-O3 159°; N1-C2-C4-C5 71°; N9-C10-O11-C12 -77°; C10-O11-C12-C13 -77°; C16-C17-C18-O19 96°; hydrogen bond O19-H···N9 1.84 Å, 3.87

## NC(=O)[C@@H]1CCCCN[C@H]1Oc1ccccc1[C@H](O)n1ncnn1

1: H25-N1-C2-O3 8°; N1-C2-C4-C5 -104°; N9-C10-O11-C12 -66°; C10-O11-C12-C13 -21°; C16-C17-C18-O19 4°, 0.00
2: H25-N1-C2-O3 160°; N1-C2-C4-C5 -101°; N9-C10-O11-C12 -67°; C10-O11-C12-C13 -15°; C16-C17-C18-O19 1°, 1.58
3: H25-N1-C2-O3 161°; N1-C2-C4-C5 -109°; N9-C10-O11-C12 -68°; C10-O11-C12-C13 -8°; C16-C17-C18-O19 13°, 1.99
4: H25-N1-C2-O3 162°; N1-C2-C4-C5 -116°; N9-C10-O11-C12 -161°; C10-O11-C12-C13 24°; C16-C17-C18-O19 6°; hydrogen bond N1-H···N24 2.26 Å, 2.62
5: H25-N1-C2-O3 11°; N1-C2-C4-C5 -117°; N9-C10-O11-C12 -157°; C10-O11-C12-C13 29°; C16-C17-C18-O19 2°; hydrogen bond N1-H···N21 2.23 Å, 3.15